**Isomers, calculated (isolated molecules, 298.15 K, from a machine-learned potential, ±0.3 kcal/mol)**

C10H9ClF3N

| isomer | relative enthalpy (kcal/mol) |
| --- | --- |
| FC(F)(F)c1ccc([C@H]2C[N@@]2CCl)cc1 | 5.8 |
| FC(F)(F)c1ccc([C@H]2C[N@]2CCl)cc1 | 0.0 |

C14H16F3N5O2

| isomer | relative enthalpy (kcal/mol) |
| --- | --- |
| C#CN(C(=O)c1cnccn1)[C@H]1CC[C@@H](OC(F)(F)F)CC1(N)N | 2.8 |
| C#CN(C(=O)c1cnccn1)[C@H]1CC[C@H](OC(F)(F)F)CC1(N)N | 0.0 |

C15H19BN2O6

| isomer | relative enthalpy (kcal/mol) |
| --- | --- |
| N#C[C@H]1C[C@@H](COB(O)OCCO)C[C@@H]1OC(=O)c1ccccn1 | 3.6 |
| N#C[C@H]1C[C@H](COB(O)OCCO)C[C@H]1OC(=O)c1ccccn1 | 1.7 |
| N#C[C@H]1C[C@H](COB(O)OCCO)C[C@@H]1OC(=O)c1ccccn1 | 1.4 |
| N#C[C@H]1C[C@@H](COB(O)OCCO)C[C@H]1OC(=O)c1ccccn1 | 0.0 |

C6H10F2OS

| isomer | relative enthalpy (kcal/mol) |
| --- | --- |
| C[S@](=O)[C@@H]1CC[C@@H]1C(F)F | 3.0 |
| C[S@](=O)[C@H]1CC[C@H]1C(F)F | 2.2 |
| C[S@](=O)[C@H]1CC[C@@H]1C(F)F | 0.3 |
| C[S@](=O)[C@@H]1CC[C@H]1C(F)F | 0.0 |